Conformers of C=C[C@@H](CC)N/C=C\OC(F)(F)F (calculated, isolated molecules, atoms numbered as in the SMILES, hydrogens last, ±0.4 kJ/mol)

conformer: shape, ΔE (kJ/mol)
1: C1-C2-C3-C4 -120°; C2-C3-C4-C5 -170°; C2-C3-N6-C7 75°; C3-N6-C7-C8 -151°; C7-C8-O9-C10 -124°, 0.00
2: C1-C2-C3-C4 117°; C2-C3-C4-C5 -65°; C2-C3-N6-C7 64°; C3-N6-C7-C8 151°; C7-C8-O9-C10 129°, 0.32
3: C1-C2-C3-C4 119°; C2-C3-C4-C5 -63°; C2-C3-N6-C7 60°; C3-N6-C7-C8 -152°; C7-C8-O9-C10 128°, 1.55
4: C1-C2-C3-C4 112°; C2-C3-C4-C5 57°; C2-C3-N6-C7 62°; C3-N6-C7-C8 151°; C7-C8-O9-C10 126°, 4.36
5: C1-C2-C3-C4 120°; C2-C3-C4-C5 -65°; C2-C3-N6-C7 170°; C3-N6-C7-C8 -150°; C7-C8-O9-C10 -132°, 5.82